**Conformers of O=S(=O)(CSc1cccnc1)[C@H]1CCOC1 (calculated, gas phase, atoms numbered as in the SMILES, hydrogens last, from a machine-learned potential, ±0.4 kJ/mol)**

{"conformer": "1", "shape": "O1-S2-C4-S5 176°; S2-C4-S5-C6 91°; C4-S5-C6-C7 -84°; O1-S2-C12-C13 -42°", "delta_e_kj_per_mol": 0.0}
{"conformer": "2", "shape": "O1-S2-C4-S5 174°; S2-C4-S5-C6 -89°; C4-S5-C6-C7 127°; O1-S2-C12-C13 -46°", "delta_e_kj_per_mol": 1.3}
{"conformer": "3", "shape": "O1-S2-C4-S5 60°; S2-C4-S5-C6 -87°; C4-S5-C6-C7 100°; O1-S2-C12-C13 54°", "delta_e_kj_per_mol": 3.8}
{"conformer": "4", "shape": "O1-S2-C4-S5 61°; S2-C4-S5-C6 -88°; C4-S5-C6-C7 97°; O1-S2-C12-C13 54°", "delta_e_kj_per_mol": 3.8}
{"conformer": "5", "shape": "O1-S2-C4-S5 178°; S2-C4-S5-C6 -93°; C4-S5-C6-C7 122°; O1-S2-C12-C13 -49°", "delta_e_kj_per_mol": 5.0}